# Isomers (calculated, isolated molecules, 298.15 K)

## C16H11N3OS (±0.9 kcal/mol)

isomer: enthalpy above the lowest of these (kcal/mol)
- N#Cc1ccnc2c1cc(SC/C=N/O)c1ccccc12: 0.0
- C#Cc1ccc(Cc2ccsc2C(N)=O)c2ccnnc12: 17.8

## C13H14O2 (±0.2 kcal/mol)

- C=C(/C=C/Oc1ccccc1)CC(C)=O: 0.0
- C=C(/C=C\Oc1ccccc1)CC(C)=O: 0.3